Computed positions (Å) and forces (eV/Å, ±0.009), one bond to hydrogen stretched or pressed. Atoms in the order of the SMILES, hydrogens last

molecule	bond	relaxed length (Å)	length (Å)	force on H, away from its neighbour (eV/Å)	energy above the relaxed shape (eV)
CC(=O)C[C@H](Cl)COC(F)(F)F	C4–H16	1.093	1.006	3.619	0.143
C=CCCCCC(N)=O	C1–H11	1.083	1.299	-4.144	0.550
O=[N+]([O-])c1ccc(/N=C\C=C\CF)cc1	C10–H19	1.082	1.190	-2.822	0.169
FC(F)(F)c1ccc([C@@H]2C=C[C@H]([SiH3])C=C2)cc1	C16–H29	1.082	1.298	-4.205	0.556
COC[C@H]1C[C@@H]1/C=C\c1ccc(Cl)cc1	C15–H30	1.082	0.953	6.589	0.374
Cc1ccc(C[C@H](N)N=O)cc1	C7–H20	1.093	1.006	3.616	0.145
C#CCSC(=O)C[SiH3]	C1–H9	1.061	1.379	-5.514	1.168

CC(=O)C[C@H](Cl)COC(F)(F)F:

atom x y z Fx Fy Fz
C1 1.075 -2.653 -0.823 -0.018 0.003 0.021
C2 1.277 -1.248 -0.328 -0.043 0.027 -0.048
O3 2.022 -0.468 -0.880 0.032 0.011 -0.018
C4 0.502 -0.862 0.915 -1.290 1.798 -2.590
C5 0.605 0.615 1.242 -0.035 0.038 -0.060
Cl6 -0.115 0.903 2.857 0.002 -0.015 -0.004
C7 -0.053 1.513 0.221 0.000 0.007 0.010
O8 -1.387 1.026 0.008 0.008 0.017 -0.005
C9 -2.137 1.770 -0.813 0.012 -0.001 0.037
F10 -3.318 1.191 -0.932 -0.010 0.004 -0.010
F11 -1.599 1.886 -2.033 -0.003 0.005 -0.006
F12 -2.321 3.013 -0.356 0.006 -0.018 -0.013
H13 1.197 -3.366 -0.009 0.000 -0.005 0.005
H14 1.776 -2.869 -1.622 0.014 -0.005 -0.017
H15 0.054 -2.758 -1.192 0.002 0.005 -0.001
H16 0.867 -1.402 1.681 1.325 -1.922 2.765
H17 -0.543 -1.156 0.804 0.006 0.051 -0.064
H18 1.648 0.913 1.315 0.003 0.002 0.001
H19 -0.089 2.537 0.587 -0.002 -0.002 -0.008
H20 0.508 1.461 -0.711 -0.011 -0.001 0.006

C=CCCCCC(N)=O:

atom x y z Fx Fy Fz
C1 -2.171 -3.235 -0.739 1.805 -2.370 2.093
C2 -1.578 -2.110 -1.138 0.212 -0.225 0.209
C3 -0.187 -1.705 -0.771 0.025 0.051 -0.006
C4 -0.150 -0.383 -0.006 0.006 0.005 -0.030
C5 1.270 0.050 0.329 -0.022 0.002 -0.001
C6 1.316 1.384 1.059 0.014 -0.007 -0.020
C7 0.887 2.533 0.167 0.010 -0.007 -0.044
N8 0.287 3.571 0.808 -0.013 0.014 0.046
O9 1.075 2.540 -1.035 -0.007 -0.002 0.041
H10 -3.184 -3.473 -1.029 0.041 -0.165 0.114
H11 -1.546 -4.094 0.008 -1.989 2.748 -2.381
H12 -2.131 -1.415 -1.762 -0.057 -0.031 -0.007
H13 0.278 -2.492 -0.173 -0.029 -0.009 -0.014
H14 0.412 -1.594 -1.679 -0.005 0.006 0.004
H15 -0.733 -0.484 0.913 -0.006 -0.003 0.010
H16 -0.631 0.393 -0.607 0.004 -0.001 0.005
H17 1.850 0.138 -0.590 0.003 0.004 -0.006
H18 1.749 -0.712 0.946 0.009 -0.009 0.009
H19 2.337 1.605 1.381 -0.004 0.000 0.007
H20 0.695 1.355 1.957 -0.002 -0.002 0.014
H21 0.185 3.585 1.805 0.004 -0.005 -0.028
H22 0.072 4.397 0.282 0.000 0.006 -0.014

O=[N+]([O-])c1ccc(/N=C\C=C\CF)cc1:

atom x y z Fx Fy Fz
O1 -4.484 -1.749 -0.900 0.008 0.009 0.025
N2 -3.992 -1.404 0.166 -0.002 -0.010 -0.038
O3 -4.384 -1.775 1.264 -0.001 0.001 0.005
C4 -2.854 -0.485 0.124 0.001 -0.003 0.006
C5 -2.392 -0.041 -1.106 -0.018 -0.007 -0.019
C6 -1.315 0.830 -1.140 0.007 0.002 -0.024
C7 -0.704 1.240 0.046 -0.014 0.009 0.017
N8 0.346 2.173 0.010 0.056 -0.012 -0.003
C9 1.555 1.766 -0.048 -0.134 -0.028 -0.001
C10 2.021 0.384 -0.089 -1.748 -1.917 0.059
C11 3.328 0.114 -0.147 -0.052 -0.111 -0.012
C12 3.905 -1.258 -0.194 -0.026 0.005 0.019
F13 2.914 -2.215 -0.164 0.027 -0.015 -0.004
C14 -1.193 0.787 1.274 0.002 0.010 -0.016
C15 -2.271 -0.083 1.316 -0.018 -0.019 0.059
H16 -2.875 -0.378 -2.010 0.007 0.005 0.008
H17 -0.939 1.198 -2.084 -0.005 -0.001 0.016
H18 2.324 2.536 -0.073 0.003 -0.022 0.001
H19 1.223 -0.498 -0.067 1.894 2.091 -0.053
H20 4.050 0.924 -0.167 -0.007 0.016 0.003
H21 4.485 -1.399 -1.107 0.007 -0.008 -0.019
H22 4.563 -1.426 0.660 0.003 -0.004 0.007
H23 -0.725 1.125 2.187 -0.001 -0.003 -0.003
H24 -2.662 -0.452 2.252 0.009 0.013 -0.029

FC(F)(F)c1ccc([C@@H]2C=C[C@H]([SiH3])C=C2)cc1:

atom x y z Fx Fy Fz
F1 4.283 1.187 2.485 -0.004 0.005 0.002
C2 3.166 1.153 3.221 0.013 0.016 -0.038
F3 3.125 2.283 3.937 0.002 -0.009 -0.003
F4 3.312 0.147 4.096 -0.001 -0.025 0.024
C5 1.941 0.979 2.376 -0.082 0.035 0.013
C6 0.728 1.502 2.804 0.048 -0.001 0.024
C7 -0.415 1.300 2.039 0.028 -0.003 0.020
C8 -0.359 0.579 0.849 -0.024 -0.128 -0.235
C9 -1.608 0.360 0.013 0.027 -0.034 -0.048
C10 -1.929 -1.105 -0.107 -0.003 0.024 -0.012
C11 -1.986 -1.765 -1.266 -0.007 0.002 0.031
C12 -1.712 -1.135 -2.594 0.011 -0.008 -0.012
Si13 -0.185 -1.921 -3.382 -0.031 -0.019 -0.018
C14 -1.536 0.346 -2.495 0.006 0.039 0.021
C15 -1.477 1.010 -1.338 -0.015 -0.025 0.005
C16 0.867 0.061 0.432 0.198 -1.913 -3.168
C17 2.013 0.256 1.188 0.050 -0.125 -0.197
H18 0.678 2.066 3.724 -0.010 0.002 -0.005
H19 -1.360 1.710 2.371 0.008 -0.010 -0.018
H20 -2.427 0.848 0.550 -0.027 0.018 0.019
H21 -2.121 -1.633 0.819 -0.004 -0.009 0.003
H22 -2.231 -2.821 -1.258 -0.001 -0.008 -0.002
H23 -2.532 -1.364 -3.286 -0.003 0.001 0.001
H24 0.049 -1.328 -4.714 0.004 0.004 -0.006
H25 -0.394 -3.376 -3.526 0.005 0.000 0.000
H26 0.995 -1.682 -2.529 0.012 -0.007 -0.011
H27 -1.439 0.897 -3.424 0.001 -0.004 0.000
H28 -1.327 2.082 -1.345 0.000 0.009 -0.004
H29 0.931 -0.608 -0.679 -0.221 2.169 3.596
H30 2.960 -0.143 0.856 0.015 0.004 0.016

COC[C@H]1C[C@@H]1/C=C\c1ccc(Cl)cc1:

atom x y z Fx Fy Fz
C1 -0.710 -3.385 1.089 0.022 -0.041 0.005
O2 0.090 -2.488 0.354 -0.001 0.008 0.002
C3 -0.200 -2.547 -1.028 -0.013 0.017 0.003
C4 0.692 -1.590 -1.748 -0.004 0.001 0.000
C5 0.195 -0.915 -2.991 0.022 0.002 0.002
C6 0.324 -0.125 -1.714 0.004 0.009 -0.006
C7 1.382 0.892 -1.595 -0.019 -0.036 -0.029
C8 1.470 1.841 -0.653 0.009 0.071 0.045
C9 0.571 2.027 0.496 -0.084 -0.105 0.093
C10 0.023 0.948 1.201 0.015 -0.016 -0.020
C11 -0.820 1.162 2.285 0.012 -0.058 -0.022
C12 -1.115 2.459 2.675 -0.032 0.074 0.042
Cl13 -2.170 2.727 4.024 0.001 -0.010 0.001
C14 -0.568 3.548 2.011 0.006 -0.135 -0.008
C15 0.276 3.322 0.932 -2.549 -4.956 3.077
H16 -1.771 -3.136 0.997 -0.019 0.009 -0.009
H17 -0.413 -3.309 2.131 -0.002 0.009 -0.003
H18 -0.563 -4.415 0.748 -0.002 0.015 0.008
H19 -1.251 -2.277 -1.204 0.008 -0.005 0.004
H20 -0.055 -3.572 -1.392 0.006 -0.014 -0.011
H21 1.749 -1.816 -1.701 -0.002 0.001 0.000
H22 -0.800 -1.155 -3.335 -0.010 -0.003 -0.002
H23 0.913 -0.712 -3.772 -0.006 -0.003 0.004
H24 -0.601 0.094 -1.197 -0.001 0.002 0.000
H25 2.145 0.877 -2.367 0.008 -0.007 -0.008
H26 2.269 2.568 -0.744 0.003 -0.012 -0.007
H27 0.270 -0.068 0.922 -0.003 0.003 0.004
H28 -1.238 0.327 2.830 0.009 0.015 -0.007
H29 -0.798 4.551 2.336 -0.006 0.016 0.005
H30 0.656 4.066 0.474 2.626 5.148 -3.165

Cc1ccc(C[C@H](N)N=O)cc1:

atom x y z Fx Fy Fz
C1 -0.108 -0.965 -3.618 0.011 -0.003 0.015
C2 0.090 -0.377 -2.250 0.006 -0.006 0.004
C3 1.162 -0.763 -1.448 0.001 -0.010 -0.014
C4 1.328 -0.237 -0.171 0.024 0.001 0.025
C5 0.424 0.691 0.343 0.004 0.021 -0.010
C6 0.583 1.233 1.738 0.001 -0.038 -0.080
C7 -0.195 0.421 2.777 -0.551 -1.348 -3.073
N8 0.166 -0.957 2.773 -0.009 -0.042 -0.047
N9 -1.661 0.741 2.549 -0.042 0.002 -0.051
O10 -2.352 -0.231 2.391 -0.021 -0.019 -0.011
C11 -0.648 1.083 -0.461 -0.001 0.005 0.021
C12 -0.809 0.558 -1.737 -0.007 0.006 -0.001
H13 0.829 -1.345 -4.021 0.000 0.000 -0.002
H14 -0.816 -1.793 -3.584 -0.004 -0.004 -0.002
H15 -0.502 -0.222 -4.310 -0.004 0.008 -0.012
H16 1.881 -1.478 -1.828 -0.006 0.007 0.001
H17 2.170 -0.548 0.434 -0.015 0.005 -0.015
H18 0.234 2.265 1.783 -0.002 0.008 0.004
H19 1.632 1.218 2.029 -0.011 -0.002 0.004
H20 -0.031 0.820 3.686 0.616 1.437 3.261
H21 -0.407 -1.480 3.422 0.009 0.004 -0.010
H22 0.013 -1.357 1.856 -0.006 -0.020 -0.001
H23 -1.360 1.807 -0.085 0.009 -0.007 -0.007
H24 -1.644 0.882 -2.345 0.001 -0.004 0.001

C#CCSC(=O)C[SiH3]:

atom x y z Fx Fy Fz
C1 -1.988 2.623 1.035 -5.570 1.076 -0.050
C2 -0.805 2.398 1.038 0.131 -0.025 -0.003
C3 0.622 2.116 1.041 0.023 0.006 0.000
S4 0.990 0.357 1.266 0.005 -0.012 -0.007
C5 0.930 -0.153 -0.442 0.008 -0.025 0.032
O6 0.781 0.622 -1.353 -0.002 0.020 -0.027
C7 1.044 -1.636 -0.610 0.004 -0.001 -0.007
Si8 -0.656 -2.412 -0.881 0.012 -0.009 -0.003
H9 -3.342 2.884 1.022 5.413 -1.047 0.052
H10 1.073 2.410 0.095 -0.002 -0.004 0.004
H11 1.122 2.638 1.855 -0.003 0.004 -0.001
H12 1.510 -2.095 0.264 -0.004 0.005 -0.005
H13 1.656 -1.836 -1.490 -0.005 0.003 0.011
H14 -0.479 -3.871 -1.005 -0.004 0.003 -0.002
H15 -1.253 -1.872 -2.113 -0.002 0.002 -0.003
H16 -1.521 -2.113 0.273 -0.006 0.004 0.009